# Proton affinities, calculated (isolated molecules, 298.15 K, ±0.6 kcal/mol)

## CC(=O)Nc1ccc(N(C)C)s1

ion formed,atom,proton affinity (kcal/mol)
CC(=O)Nc1ccc([NH+](C)C)s1,N,226.1
CC(=[OH+])Nc1ccc(N(C)C)s1,O,218.0

## CN(C)[SiH2]OCCc1ccccc1

ion formed,atom,proton affinity (kcal/mol)
C[NH+](C)[SiH2]OCCc1ccccc1,N,233.6
CN(C)[SiH2][OH+]CCc1ccccc1,O,206.4

## C#Cc1ccc(C(=O)O)[nH]1

ion formed,atom,proton affinity (kcal/mol)
C#Cc1ccc(C(O)=[OH+])[nH]1,O,201.1

## OCCCCCC1CC1

ion formed,atom,proton affinity (kcal/mol)
[OH2+]CCCCCC1CC1,O,197.8

## N#CCNC(=O)c1cccc(O)c1

ion formed,atom,proton affinity (kcal/mol)
N#CCNC(=[OH+])c1cccc(O)c1,O,207.4
N#CCNC(=O)c1cccc([OH2+])c1,O,179.1

## CP(C)Cc1cccc(CC#N)c1

ion formed,atom,proton affinity (kcal/mol)
C[PH+](C)Cc1cccc(CC#N)c1,P,231.3
CP(C)Cc1cccc(CC#[NH+])c1,N,194.7